Isomers, computed (isolated molecules, 298.15 K, machine-learned potential, ±0.3 kcal/mol):

**C18H31N**

isomer,relative enthalpy (kcal/mol)
C1CC[C@@H]2[C@@H](C1)CCC[C@@H]2NC[C@H]1C[C@H]2CCC[C@H]21,0.0
C1CC[C@@H]2[C@@H](C1)CCC[C@@H]2NC[C@@H]1C[C@@H]2CCC[C@H]12,1.5
C1CC[C@@H]2[C@H](C1)CCC[C@@H]2NC[C@@H]1C[C@@H]2CCC[C@H]12,8.6
C1CC[C@@H]2[C@@H](C1)CCC[C@@H]2NC[C@H]1C[C@@H]2CCC[C@H]21,20.6

**C7H15NO4**

isomer,relative enthalpy (kcal/mol)
COC[C@@H](O)[C@H](O)CNC(C)=O,0.0
COC[C@@H](O)[C@@H](O)CNC(C)=O,0.0